# Computed vibrations (isolated molecules, harmonic)

## C=C[C@H](C[C@@H](C=C)P(C)C)c1ccc(C)cc1, C16H23P

Harmonic vibrations (cm^-1): 19, 25, 32, 46, 51, 78, 90, 109, 121, 158, 180, 197, 200, 216, 237, 247, 273, 290, 316, 332, 364, 371, 415, 441, 464, 488, 552, 569, 604, 648, 651, 687, 727, 730, 742, 768, 821, 829, 837, 856, 873, 910, 927, 932, 945, 961, 965, 972, 987, 991, 999, 1011, 1028, 1030, 1041, 1065, 1092, 1128, 1131, 1151, 1186, 1202, 1226, 1242, 1257, 1287, 1292, 1312, 1324, 1327, 1328, 1332, 1342, 1369, 1386, 1417, 1445, 1455, 1459, 1465, 1471, 1478, 1483, 1494, 1496, 1503, 1552, 1622, 1663, 1680, 1687, 3012, 3025, 3029, 3029, 3034, 3038, 3060, 3104, 3116, 3118, 3120, 3121, 3126, 3133, 3142, 3143, 3156, 3162, 3164, 3179, 3181, 3232, 3240
Zero-point energy: 9.383 eV
Entropy at 298.15 K (vibrations below 60 cm^-1 counted as 60): 605.9 J/(mol K)
Rotational constants (GHz): 0.530, 0.280, 0.231

## O=C(Nc1ccccc1Sc1nnco1)c1cccc(B(O)O)c1, C15H12BN3O4S

Harmonic vibrations (cm^-1): 11, 27, 28, 47, 52, 56, 61, 75, 115, 135, 153, 182, 203, 208, 266, 274, 303, 316, 345, 392, 407, 418, 424, 442, 446, 462, 503, 512, 549, 553, 558, 594, 616, 654, 666, 676, 700, 712, 718, 745, 759, 773, 776, 832, 861, 863, 896, 924, 950, 957, 961, 968, 971, 973, 999, 1010, 1011, 1015, 1017, 1056, 1075, 1114, 1123, 1127, 1141, 1153, 1178, 1201, 1203, 1261, 1274, 1297, 1301, 1310, 1328, 1353, 1386, 1404, 1455, 1473, 1495, 1518, 1521, 1556, 1563, 1624, 1628, 1638, 1651, 1745, 3172, 3187, 3190, 3198, 3203, 3204, 3213, 3258, 3297, 3586, 3880, 3884
Zero-point energy: 7.101 eV
Entropy at 298.15 K (vibrations below 60 cm^-1 counted as 60): 635.4 J/(mol K)
Rotational constants (GHz): 0.382, 0.122, 0.099

## CP(C)c1cc(-c2ccc(N)cc2)on1, C11H13N2OP

Harmonic vibrations (cm^-1): 20, 30, 61, 76, 114, 164, 185, 196, 202, 241, 266, 302, 307, 332, 380, 399, 411, 461, 482, 513, 590, 641, 650, 662, 689, 695, 734, 738, 792, 828, 831, 837, 850, 890, 911, 928, 958, 963, 970, 978, 992, 1032, 1070, 1090, 1147, 1169, 1201, 1296, 1316, 1317, 1329, 1334, 1360, 1392, 1456, 1462, 1465, 1473, 1475, 1478, 1549, 1619, 1639, 1659, 1676, 3032, 3041, 3124, 3128, 3131, 3143, 3176, 3178, 3195, 3209, 3270, 3572, 3677
Zero-point energy: 6.023 eV
Entropy at 298.15 K (vibrations below 60 cm^-1 counted as 60): 510.7 J/(mol K)
Rotational constants (GHz): 1.992, 0.207, 0.192

## C=C(CO/C=C/C=O)P(C)C, C8H13O2P

Harmonic vibrations (cm^-1): 36, 41, 76, 126, 150, 168, 202, 206, 223, 237, 265, 293, 300, 361, 398, 450, 465, 530, 636, 684, 704, 732, 748, 828, 837, 879, 915, 935, 941, 967, 978, 993, 1020, 1043, 1171, 1182, 1228, 1276, 1315, 1322, 1331, 1361, 1407, 1431, 1441, 1468, 1472, 1480, 1484, 1498, 1663, 1678, 1743, 2912, 3028, 3032, 3036, 3107, 3119, 3120, 3125, 3132, 3151, 3183, 3221, 3241
Zero-point energy: 5.314 eV
Entropy at 298.15 K (vibrations below 60 cm^-1 counted as 60): 475.6 J/(mol K)
Rotational constants (GHz): 1.377, 0.518, 0.439

## C=C(CO/C=C\C=O)P(C)C, C8H13O2P

Harmonic vibrations (cm^-1): 29, 36, 64, 92, 142, 144, 167, 188, 217, 224, 262, 283, 354, 379, 396, 400, 448, 577, 618, 689, 715, 726, 764, 793, 829, 887, 924, 939, 961, 967, 970, 974, 1021, 1036, 1107, 1171, 1228, 1264, 1313, 1315, 1329, 1384, 1394, 1443, 1460, 1465, 1473, 1479, 1484, 1508, 1654, 1679, 1734, 2965, 3030, 3032, 3038, 3119, 3122, 3124, 3125, 3125, 3139, 3154, 3219, 3220
Zero-point energy: 5.301 eV
Entropy at 298.15 K (vibrations below 60 cm^-1 counted as 60): 482.9 J/(mol K)
Rotational constants (GHz): 1.450, 0.544, 0.474

## C=Cc1[nH]c([C@H](C=C)O[C@H](C)C(C)=O)nc1C(F)(F)F, C13H15F3N2O2

Harmonic vibrations (cm^-1): 17, 23, 44, 59, 65, 79, 84, 96, 106, 131, 148, 159, 172, 200, 217, 233, 244, 277, 290, 335, 346, 377, 404, 417, 434, 482, 527, 548, 553, 587, 620, 629, 647, 671, 695, 708, 739, 765, 771, 776, 874, 918, 926, 946, 958, 970, 986, 1014, 1016, 1030, 1047, 1071, 1083, 1089, 1140, 1165, 1172, 1185, 1188, 1226, 1235, 1240, 1300, 1317, 1328, 1334, 1364, 1377, 1394, 1403, 1417, 1443, 1453, 1475, 1475, 1485, 1487, 1497, 1509, 1583, 1605, 1694, 1698, 1768, 2971, 2994, 3049, 3054, 3124, 3138, 3146, 3151, 3159, 3162, 3190, 3222, 3248, 3252, 3557
Zero-point energy: 7.314 eV
Entropy at 298.15 K (vibrations below 60 cm^-1 counted as 60): 625.0 J/(mol K)
Rotational constants (GHz): 0.570, 0.192, 0.155